Bond dissociation enthalpies, computed (isolated molecules, 298.15 K, some bonds left out, machine-learned potential, ±0.02 eV):

Brc1csc(-c2ccccc2)n1

bond,radicals formed,bond dissociation enthalpy (eV)
C-C,Brc1cs[c]n1 + phenyl radical ([c]1ccccc1),5.231
C-H,Brc1[c]sc(-c2ccccc2)n1 + hydrogen atom ([H]),5.200
C-H,Brc1csc(-c2[c]cccc2)n1 + hydrogen atom ([H]),4.979
C-H,Brc1csc(-c2cc[c]cc2)n1 + hydrogen atom ([H]),4.905
C-H,Brc1csc(-c2c[c]ccc2)n1 + hydrogen atom ([H]),4.896
C-Br,bromine atom ([Br]) + [c]1csc(-c2ccccc2)n1,3.559

NC(=O)c1cccc(C=CCBr)c1

bond,radicals formed,bond dissociation enthalpy (eV)
C-C,NC(=O)c1c[c]ccc1 + [CH]=CCBr,5.104
C-H,NC(=O)c1c[c]cc(C=CCBr)c1 + hydrogen atom ([H]),4.893
C-H,NC(=O)c1cc[c]c(C=CCBr)c1 + hydrogen atom ([H]),4.874
C-H,NC(=O)c1[c]ccc(C=CCBr)c1 + hydrogen atom ([H]),4.826
N-H,[NH]C(=O)c1cccc(C=CCBr)c1 + hydrogen atom ([H]),4.795
C-H,NC(=O)c1cccc(C=[C]CBr)c1 + hydrogen atom ([H]),4.765
C-H,NC(=O)c1[c]c(C=CCBr)ccc1 + hydrogen atom ([H]),4.744
C-H,NC(=O)c1cccc([C]=CCBr)c1 + hydrogen atom ([H]),4.545
C-C,[CH]=Cc1cccc(C(N)=O)c1 + [CH2]Br,4.386
C-C,N[C]=O + BrCC=Cc1c[c]ccc1,4.358
C-N,amino radical ([NH2]) + O=[C]c1cccc(C=CCBr)c1,4.260
C-H,NC(=O)c1cccc(C=C[CH]Br)c1 + hydrogen atom ([H]),3.532
C-Br,[CH2]C=Cc1cccc(C(N)=O)c1 + bromine atom ([Br]),2.254

C=Cc1cccc(C(=O)NCC(N)=O)c1

bond,radicals formed,bond dissociation enthalpy (eV)
C-C,vinyl radical ([CH]=C) + NC(=O)CNC(=O)c1c[c]ccc1,5.038
N-H,C=Cc1cccc(C(=O)NCC([NH])=O)c1 + hydrogen atom ([H]),4.927
C-H,C=Cc1c[c]cc(C(=O)NCC(N)=O)c1 + hydrogen atom ([H]),4.898
C-H,C=Cc1[c]ccc(C(=O)NCC(N)=O)c1 + hydrogen atom ([H]),4.876
C-H,C=Cc1cc[c]c(C(=O)NCC(N)=O)c1 + hydrogen atom ([H]),4.821
C-H,[CH]=Cc1cccc(C(=O)NCC(N)=O)c1 + hydrogen atom ([H]),4.807
C-H,C=Cc1[c]c(C(=O)NCC(N)=O)ccc1 + hydrogen atom ([H]),4.791
N-H,C=Cc1cccc(C(=O)[N]CC(N)=O)c1 + hydrogen atom ([H]),4.641
C-H,C=[C]c1cccc(C(=O)NCC(N)=O)c1 + hydrogen atom ([H]),4.486
C-C,C=Cc1c[c]ccc1 + NC(=O)CN[C]=O,4.443
C-N,C=Cc1cccc(C(=O)NC[C]=O)c1 + amino radical ([NH2]),4.419
C-N,C=Cc1cccc([C]=O)c1 + [NH]CC(N)=O,4.159
C-N,C=Cc1cccc(C([NH])=O)c1 + [CH2]C(N)=O,4.027
C-H,C=Cc1cccc(C(=O)N[CH]C(N)=O)c1 + hydrogen atom ([H]),3.657
C-C,[CH2]NC(=O)c1cccc(C=C)c1 + N[C]=O,3.561

O=C(C1CCC1)C1CC1

bond,radicals formed,bond dissociation enthalpy (eV)
C-H,O=C(C1[CH]C1)C1CCC1 + hydrogen atom ([H]),4.744
C-H,O=C([C]1CC1)C1CCC1 + hydrogen atom ([H]),4.590
C-H,O=C(C1C[CH]C1)C1CC1 + hydrogen atom ([H]),4.335
C-H,O=C(C1[CH]CC1)C1CC1 + hydrogen atom ([H]),4.332
C-C,O=[C]C1CCC1 + [CH]1CC1,4.144
C-H,O=C([C]1CCC1)C1CC1 + hydrogen atom ([H]),3.928
C-C,O=[C]C1CC1 + [CH]1CCC1,3.708

NCCNC(=O)CS

bond,radicals formed,bond dissociation enthalpy (eV)
N-H,NCC[N]C(=O)CS + hydrogen atom ([H]),4.692
N-H,[NH]CCNC(=O)CS + hydrogen atom ([H]),4.357
C-N,[CH2]CN + [NH]C(=O)CS,4.276
C-N,[NH]CCN + O=[C]CS,4.227
C-H,NC[CH]NC(=O)CS + hydrogen atom ([H]),3.965
C-H,N[CH]CNC(=O)CS + hydrogen atom ([H]),3.911
C-N,amino radical ([NH2]) + [CH2]CNC(=O)CS,3.762
S-H,NCCNC(=O)C[S] + hydrogen atom ([H]),3.730
C-H,NCCNC(=O)[CH]S + hydrogen atom ([H]),3.665
C-C,NCCN[C]=O + [CH2]S,3.492
C-C,[CH2]N + [CH2]NC(=O)CS,3.316
C-S,[CH2]C(=O)NCCN + sulfanyl radical ([SH]),3.058

O=[N+]([O-])C1CC(O)CO1

bond,radicals formed,bond dissociation enthalpy (eV)
O-H,[O]C1COC([N+](=O)[O-])C1 + hydrogen atom ([H]),4.700
C-H,O=[N+]([O-])C1[CH]C(O)CO1 + hydrogen atom ([H]),4.364
C-H,O=[N+]([O-])C1C[C](O)CO1 + hydrogen atom ([H]),4.240
C-H,O=[N+]([O-])C1CC(O)[CH]O1 + hydrogen atom ([H]),4.163
C-O,O=[N+]([O-])C1C[CH]CO1 + hydroxyl radical ([OH]),4.114
C-H,O=[N+]([O-])[C]1CC(O)CO1 + hydrogen atom ([H]),4.044
C-N,O=[N+][O-] + OC1C[CH]OC1,2.596

CC(=O)Nc1cccc(N)c1

bond,radicals formed,bond dissociation enthalpy (eV)
C-H,CC(=O)Nc1[c]ccc(N)c1 + hydrogen atom ([H]),4.945
C-H,CC(=O)Nc1cc[c]c(N)c1 + hydrogen atom ([H]),4.942
C-H,CC(=O)Nc1[c]c(N)ccc1 + hydrogen atom ([H]),4.931
C-H,CC(=O)Nc1c[c]cc(N)c1 + hydrogen atom ([H]),4.884
C-N,CC([NH])=O + Nc1c[c]ccc1,4.773
C-N,CC(=O)Nc1c[c]ccc1 + amino radical ([NH2]),4.541
C-H,[CH2]C(=O)Nc1cccc(N)c1 + hydrogen atom ([H]),4.243
N-H,CC(=O)[N]c1cccc(N)c1 + hydrogen atom ([H]),4.169
N-H,CC(=O)Nc1cccc([NH])c1 + hydrogen atom ([H]),3.966
C-C,methyl radical ([CH3]) + Nc1cccc(N[C]=O)c1,3.801
C-N,acetyl radical (C[C]=O) + [NH]c1cccc(N)c1,3.613

CSCOC(=O)C(O)S(C)(=O)=O

bond,radicals formed,bond dissociation enthalpy (eV)
C-H,[CH2]S(=O)(=O)C(O)C(=O)OCSC + hydrogen atom ([H]),4.530
C-O,CSC[O] + CS(=O)(=O)C(O)[C]=O,4.375
C-H,[CH2]SCOC(=O)C(O)S(C)(=O)=O + hydrogen atom ([H]),4.178
C-H,CS[CH]OC(=O)C(O)S(C)(=O)=O + hydrogen atom ([H]),4.118
C-O,CSCOC(=O)[CH]S(C)(=O)=O + hydroxyl radical ([OH]),4.109
C-H,CSCOC(=O)[C](O)S(C)(=O)=O + hydrogen atom ([H]),3.977
C-O,[CH2]SC + CS(=O)(=O)C(O)C([O])=O,3.764
C-C,CSCO[C]=O + CS(=O)(=O)[CH]O,3.685
C-S,methyl radical ([CH3]) + CS(=O)(=O)C(O)C(=O)OC[S],3.252
C-S,C[S] + [CH2]OC(=O)C(O)S(C)(=O)=O,3.217
C-S,CSCOC(=O)C(O)[S](=O)=O + methyl radical ([CH3]),3.067
C-S,CSCOC(=O)[CH]O + C[S](=O)=O,2.343